Calculated conformers (isolated molecules, atoms numbered as in the SMILES, hydrogens last, machine-learned potential, ±0.1 kcal/mol)

O=S(=O)(c1cncn1/C=N/O)[C@]12CCCC[C@@H]1SCC2

| conformer | shape | energy above the lowest (kcal/mol) |
| --- | --- | --- |
| 1 | O1-S2-C4-C5 -23°; C7-N8-C9-N10 -10°; C9-N10-O11-H24 179°; O1-S2-C12-C13 -47°; S2 on C12 axial; C20 on C12 equatorial; S18 on C17 equatorial | 0.00 |
| 2 | O1-S2-C4-C5 151°; C7-N8-C9-N10 25°; C9-N10-O11-H24 -179°; O1-S2-C12-C13 -42°; S2 on C12 axial; C20 on C12 equatorial; S18 on C17 equatorial | 1.72 |
| 3 | O1-S2-C4-C5 151°; C7-N8-C9-N10 18°; C9-N10-O11-H24 -178°; O1-S2-C12-C13 -147°; S2 on C12 axial; C20 on C12 equatorial; S18 on C17 equatorial | 2.37 |
| 4 | O1-S2-C4-C5 -150°; C7-N8-C9-N10 -26°; C9-N10-O11-H24 179°; O1-S2-C12-C13 -159°; S2 on C12 axial; C20 on C12 equatorial; S18 on C17 equatorial | 3.01 |
| 5 | O1-S2-C4-C5 -151°; C7-N8-C9-N10 -9°; C9-N10-O11-H24 179°; O1-S2-C12-C13 75° | 5.19 |

O=S(=O)(c1cncn1/C=N\O)[C@]12CCCC[C@H]1SCC2

| conformer | shape | energy above the lowest (kcal/mol) |
| --- | --- | --- |
| 1 | O1-S2-C4-C5 -151°; C7-N8-C9-N10 -26°; C9-N10-O11-H24 -178°; O1-S2-C12-C13 -176°; S2 on C12 axial; C20 on C12 equatorial; S18 on C17 axial | 0.00 |
| 2 | O1-S2-C4-C5 22°; C7-N8-C9-N10 26°; C9-N10-O11-H24 177°; O1-S2-C12-C13 -173°; S2 on C12 axial; C20 on C12 equatorial; S18 on C17 axial | 0.05 |
| 3 | O1-S2-C4-C5 21°; C7-N8-C9-N10 24°; C9-N10-O11-H24 178°; O1-S2-C12-C13 72°; S2 on C12 axial; C20 on C12 equatorial; S18 on C17 axial | 0.12 |
| 4 | O1-S2-C4-C5 -24°; C7-N8-C9-N10 -15°; C9-N10-O11-H24 -177°; O1-S2-C12-C13 -52°; S2 on C12 equatorial; C20 on C12 axial; S18 on C17 equatorial | 1.08 |
| 5 | O1-S2-C4-C5 -20°; C7-N8-C9-N10 -30°; C9-N10-O11-H24 -177°; O1-S2-C12-C13 -63°; S2 on C12 axial; C20 on C12 equatorial; S18 on C17 axial | 2.09 |

O=S(=O)(c1cncn1/C=N\O)[C@]12CCCC[C@@H]1SCC2

| conformer | shape | energy above the lowest (kcal/mol) |
| --- | --- | --- |
| 1 | O1-S2-C4-C5 -151°; C7-N8-C9-N10 -18°; C9-N10-O11-H24 -178°; O1-S2-C12-C13 82°; S2 on C12 axial; C20 on C12 equatorial; S18 on C17 equatorial | 0.00 |
| 2 | O1-S2-C4-C5 -147°; C7-N8-C9-N10 -30°; C9-N10-O11-H24 -177°; O1-S2-C12-C13 -154°; S2 on C12 axial; C20 on C12 equatorial; S18 on C17 equatorial | 2.69 |
| 3 | O1-S2-C4-C5 156°; C7-N8-C9-N10 31°; C9-N10-O11-H24 178°; O1-S2-C12-C13 64°; S2 on C12 axial; C20 on C12 equatorial; S18 on C17 equatorial | 2.95 |

O=S(=O)(c1cncnc1)[C@H]1CCNC1

| conformer | shape | energy above the lowest (kcal/mol) |
| --- | --- | --- |
| 1 | O1-S2-C4-C5 -21°; O1-S2-C10-C11 51° | 0.00 |
| 2 | O1-S2-C4-C5 -30°; O1-S2-C10-C11 -177° | 0.35 |
| 3 | O1-S2-C4-C5 -18°; O1-S2-C10-C11 -61° | 0.37 |
| 4 | O1-S2-C4-C5 -31°; O1-S2-C10-C11 -179° | 0.41 |
| 5 | O1-S2-C4-C5 -23°; O1-S2-C10-C11 59° | 0.95 |

O=S(=O)(c1cncnn1)N(B(O)O)c1csc2nnccc12

| conformer | shape | energy above the lowest (kcal/mol) |
| --- | --- | --- |
| 1 | O1-S2-C4-C5 9°; O1-S2-N10-B11 -141°; S2-N10-B11-O12 -176°; N10-B11-O12-H25 -179°; N10-B11-O13-H26 -1°; hydrogen bond O13-H···O3 1.87 Å | 0.00 |
| 2 | O1-S2-C4-C5 -33°; O1-S2-N10-B11 151°; S2-N10-B11-O12 172°; N10-B11-O12-H25 -3°; N10-B11-O13-H26 0°; hydrogen bond O13-H···O3 1.89 Å | 3.34 |
| 3 | O1-S2-C4-C5 -103°; O1-S2-N10-B11 179°; S2-N10-B11-O12 -170°; N10-B11-O12-H25 -175°; N10-B11-O13-H26 -174° | 8.42 |
| 4 | O1-S2-C4-C5 -22°; O1-S2-N10-B11 -54°; S2-N10-B11-O12 -7°; N10-B11-O12-H25 177°; N10-B11-O13-H26 176° | 8.50 |

O=S(=O)(c1cncnn1)c1ccccc1CCO

| conformer | shape | energy above the lowest (kcal/mol) |
| --- | --- | --- |
| 1 | O1-S2-C4-C5 3°; O1-S2-C10-C11 15°; C14-C15-C16-C17 -79°; C15-C16-C17-O18 -56°; C16-C17-O18-H29 -45°; hydrogen bond O18-H···O3 1.99 Å | 0.00 |
| 2 | O1-S2-C4-C5 14°; O1-S2-C10-C11 -135°; C14-C15-C16-C17 -67°; C15-C16-C17-O18 -63°; C16-C17-O18-H29 71° | 0.36 |
| 3 | O1-S2-C4-C5 10°; O1-S2-C10-C11 15°; C14-C15-C16-C17 -87°; C15-C16-C17-O18 65°; C16-C17-O18-H29 -172° | 1.24 |
| 4 | O1-S2-C4-C5 4°; O1-S2-C10-C11 16°; C14-C15-C16-C17 -88°; C15-C16-C17-O18 -177°; C16-C17-O18-H29 71° | 1.28 |